Geometry (computed, gas phase, Å, at the energy minimum)

10
C2H2N4O2
O 0.7924 -1.3278 -2.0229
N -1.4375 -0.2469 1.2945
N 0.1596 0.9387 0.6737
H -2.2207 -0.5561 1.8469
O 1.8399 0.5544 -1.4456
N -1.0044 -0.9106 0.2425
C 0.8987 -0.3879 -1.2953
C 0.0055 -0.1380 -0.1298
N -0.7724 0.8571 1.5839
H 1.7390 1.2171 -0.7479

Structure: O=C(O)c1nn[nH]n1

36
C12H15BN2O5S
C -1.3593 -0.3450 1.9787
H -3.3026 1.5188 0.5830
H 2.8790 -3.2919 -0.8481
H -2.1135 2.2521 3.5182
C 1.0739 -1.1577 1.6374
H 0.7781 1.3939 0.8173
H -3.0396 3.6741 1.6878
C -2.1143 3.1535 1.4542
H 2.9620 -1.4951 1.6062
H -1.9141 1.9166 -0.4467
C 0.0230 2.3905 2.7266
S 0.1140 -0.8368 -2.9082
H 0.8765 -2.1776 1.9806
N 1.9072 -2.6462 -2.9692
O 0.6236 -1.8255 -6.7273
H -2.0049 -0.6689 2.7942
H 0.4361 3.3509 2.4189
C 0.1392 1.2557 1.6861
O 0.8170 -1.1379 0.2199
H 1.2823 -2.4368 -6.3625
C -1.5137 2.3068 2.6113
C 0.1494 -0.1718 2.2959
C -1.4180 1.1271 1.5904
B 1.5273 -1.9373 -0.5940
C 0.0722 -1.1576 -5.7124
N 1.5449 -2.4519 -4.2612
O 2.4772 -2.7920 -0.1300
H -1.5120 -0.9964 1.1173
C 0.6195 -1.5375 -4.3782
O 2.3856 -0.7848 1.9038
H 0.3792 -0.1722 3.3611
O -0.7814 -0.3287 -5.8489
H 0.4356 2.1315 3.7018
C -2.2727 1.8780 0.5817
C 1.2451 -1.8721 -2.1373
H -1.4020 3.8724 1.0512

Structure: O=C(O)c1nnc(B(O)O[C@@H](O)[C@@H]2C[C@@]34CC[C@@H]3C[C@@H]24)s1

21
C8H6N2O5
H 0.8939 2.2403 -0.6963
H -2.5219 -0.1484 3.7463
H 2.5035 0.1172 0.1960
C 0.6972 0.3203 -1.6194
H -1.5535 0.3626 -1.7893
O 2.3527 1.0456 -0.0070
C -0.6006 0.0185 -2.1525
N -1.5414 0.9002 2.0946
H 2.6606 -0.3902 -2.4058
C 1.5886 -0.3315 -2.4067
C -0.8194 -0.1568 2.2458
C -0.3823 -0.7909 -3.2156
O 0.9456 -1.0166 -3.3856
O -0.3505 -2.1847 3.3676
C -1.0499 -1.2235 3.2567
C 1.0196 1.1889 -0.4403
C 0.0593 0.9164 0.6753
O -2.1210 -0.9870 4.0187
H -1.0349 -1.2716 -3.9198
N -0.9568 1.6189 1.0517
O 0.2113 -0.2279 1.3856

Structure: O=C(O)c1nnc([C@@H](O)c2ccoc2)o1